Enthalpies of isomers, calculated (gas phase, 298.15 K, machine-learned potential, ±0.03 eV):

**C9H8O3S**

isomer,relative enthalpy (eV)
C#CCOS(=O)(=O)c1ccccc1,2.399
C[S@](=O)c1ccc(-c2ccco2)o1,2.254
O=Cc1cccc(C(=O)OCS)c1,0.000

**C19H24N2OS**

isomer,relative enthalpy (eV)
CC(C)[C@H](Cc1cc2c(C(C)(C)C)cccc2s1)c1cnno1,1.018
CO[C@]12CCN[C@@]1(N(C)c1cccc3ccccc13)CCCS2,0.766
c1ccc2c(SC[C@H]3CCO[C@@H]4CCCN[C@H]4C3)ccnc2c1,0.197
CSc1c([C@H](C)[C@H]2CCN[C@@H]3OCC[C@H]23)cnc2ccccc12,0.000

**C9H10F3NO2S2**

isomer,relative enthalpy (eV)
CSCNS(=O)(=O)c1cccc(C(F)(F)F)c1,0.076
CSc1cccc(S(=O)(=O)NCC(F)(F)F)c1,0.000